**Calculated enthalpies of homolysis of C[Si](C)(C)COC1CCNCC1N (gas phase, 298.15 K, from a machine-learned potential, ±2 kJ/mol)**

{"bond": "C-Si", "radicals_formed": "methyl radical ([CH3]) + C[Si](C)COC1CCNCC1N", "enthalpy_of_homolysis_kj_per_mol": 388.9}
{"bond": "C-Si", "radicals_formed": "C[Si](C)C + [CH2]OC1CCNCC1N", "enthalpy_of_homolysis_kj_per_mol": 352.2}
{"bond": "C-O", "radicals_formed": "[CH2][Si](C)(C)C + NC1CNCCC1[O]", "enthalpy_of_homolysis_kj_per_mol": 330.4}
{"bond": "C-O", "radicals_formed": "C[Si](C)(C)C[O] + NC1[CH]CCNC1", "enthalpy_of_homolysis_kj_per_mol": 331.9}
{"bond": "C-N", "radicals_formed": "C[Si](C)(C)COC1[CH]CNCC1 + amino radical ([NH2])", "enthalpy_of_homolysis_kj_per_mol": 372.3}
{"bond": "C-H", "radicals_formed": "[CH2][Si](C)(C)COC1CCNCC1N + hydrogen atom ([H])", "enthalpy_of_homolysis_kj_per_mol": 423.5}
{"bond": "C-H", "radicals_formed": "C[Si](C)(C)[CH]OC1CCNCC1N + hydrogen atom ([H])", "enthalpy_of_homolysis_kj_per_mol": 375.9}
{"bond": "C-H", "radicals_formed": "C[Si](C)(C)CO[C]1CCNCC1N + hydrogen atom ([H])", "enthalpy_of_homolysis_kj_per_mol": 403.5}
{"bond": "C-H", "radicals_formed": "C[Si](C)(C)COC1[CH]CNCC1N + hydrogen atom ([H])", "enthalpy_of_homolysis_kj_per_mol": 419.9}
{"bond": "C-H", "radicals_formed": "C[Si](C)(C)COC1C[CH]NCC1N + hydrogen atom ([H])", "enthalpy_of_homolysis_kj_per_mol": 384.5}
{"bond": "N-H", "radicals_formed": "C[Si](C)(C)COC1CC[N]CC1N + hydrogen atom ([H])", "enthalpy_of_homolysis_kj_per_mol": 396.9}
{"bond": "C-H", "radicals_formed": "C[Si](C)(C)COC1CCN[CH]C1N + hydrogen atom ([H])", "enthalpy_of_homolysis_kj_per_mol": 385.1}
{"bond": "C-H", "radicals_formed": "C[Si](C)(C)COC1CCNC[C]1N + hydrogen atom ([H])", "enthalpy_of_homolysis_kj_per_mol": 384.8}
{"bond": "N-H", "radicals_formed": "C[Si](C)(C)COC1CCNCC1[NH] + hydrogen atom ([H])", "enthalpy_of_homolysis_kj_per_mol": 419.7}